**Computed weakest bonds of unstable molecules (isolated molecules, 298.15 K, from a machine-learned potential, ±0.02 eV)**

| molecule | weakest bond | bond dissociation enthalpy (eV) |
| --- | --- | --- |
| CC(=O)CC=CCOO | O-O | 2.037 |
| NCCNC(=O)CO[N+](=O)[O-] | N-O | 1.712 |
| CSCCCC(=O)OO | O-O | 2.019 |
| O=C(CCCC1CC1)OO | O-O | 2.007 |
| O=[N+]([O-])N1CCC(Cl)C1 | N-N | 1.961 |
| O=[N+]([O-])OCCC(F)(F)F | N-O | 1.745 |